Geometry and vibrations of C[Si](C)(C)CC(=O)CO, C6H14O2Si (calculated, gas phase, Å, at the energy minimum)

23
C[Si](C)(C)CC(=O)CO C6H14O2Si
C 0.584 1.211 1.920
Si -0.235 0.978 0.266
C 1.023 1.110 -1.107
C -1.606 2.215 0.010
C -1.017 -0.755 0.229
C 0.034 -1.806 0.189
O 0.689 -2.136 1.161
C 0.326 -2.460 -1.145
O 1.434 -3.305 -1.066
H 1.309 0.418 2.104
H 1.101 2.170 1.969
H -0.149 1.182 2.727
H 1.479 2.102 -1.103
H 1.826 0.381 -0.988
H 0.571 0.959 -2.088
H -2.377 2.115 0.776
H -1.220 3.235 0.060
H -2.079 2.086 -0.964
H -1.681 -0.833 -0.633
H -1.600 -0.862 1.145
H -0.573 -3.011 -1.445
H 0.490 -1.676 -1.891
H 1.673 -3.319 -0.128

Harmonic vibrations (cm^-1): 35, 62, 89, 147, 153, 165, 174, 177, 196, 218, 224, 256, 288, 409, 446, 518, 614, 636, 681, 687, 703, 708, 722, 771, 808, 850, 867, 876, 895, 1002, 1064, 1136, 1143, 1240, 1260, 1292, 1294, 1300, 1321, 1451, 1456, 1460, 1460, 1465, 1469, 1473, 1477, 1495, 1746, 3002, 3026, 3029, 3031, 3043, 3048, 3108, 3110, 3112, 3113, 3114, 3115, 3122, 3704
Zero-point energy: 502.8 kJ/mol
Entropy at 298.15 K (vibrations below 60 cm^-1 counted as 60): 466.5 J/(mol K)
Rotational constants (GHz): 2.263, 0.764, 0.720